Torsional energies of CO[C@H]1CC[C@@H](c2ccc(F)cc2)CC1 (calculated, gas phase, the rest relaxed at each angle, atoms numbered as in the SMILES, hydrogens last, ±0.4 kJ/mol)

C1-O2-C3-C4 angle (degrees): energy (kJ/mol)
0: 27.9
30: 12.1
60: 0.4
90: 1.8
120: 6.0
150: 1.5
180: 0.4
210: 13.8
240: 28.4
270: 27.1
300: 27.5
330: 27.5